**Conformers of N#C[C@H]1C[C@@]2(S(N)(=O)=O)CC[C@H]2C[C@H](C(N)=O)N1 (calculated, isolated molecules, atoms numbered as in the SMILES, hydrogens last, ±0.1 kcal/mol)**

conformer: shape | relative energy (kcal/mol)
1: C4-C5-S6-N7 60°; C5-S6-N7-H22 -120°; C13-C14-C15-N16 -157°; C14-C15-N16-H32 2°; hydrogen bond N18-H···O9 2.23 Å | 0.00
2: C4-C5-S6-N7 170°; C5-S6-N7-H22 -114°; C13-C14-C15-N16 -134°; C14-C15-N16-H32 -3°; hydrogen bond N18-H···O8 2.25 Å | 0.01
3: C4-C5-S6-N7 56°; C5-S6-N7-H22 -121°; C13-C14-C15-N16 -133°; C14-C15-N16-H32 -3° | 0.14
4: C4-C5-S6-N7 62°; C5-S6-N7-H22 115°; C13-C14-C15-N16 -108°; C14-C15-N16-H32 1° | 2.70